Calculated effects of one substituent (isolated molecules, 298.15 K, from a machine-learned potential, ±2 kJ/mol)

**Bond dissociation enthalpy**

substituent,molecule,product,bond dissociation enthalpy (kJ/mol)
benzyl,CC(=O)NCNS(=O)(=O)CCc1ccccc1,CC(=O)NC[NH] + O=[S](=O)CCc1ccccc1,323.6
tert-butyl,CC(=O)NCNS(=O)(=O)CC(C)(C)C,CC(=O)NC[NH] + CC(C)(C)C[S](=O)=O,320.4
methylsulfonyl,CC(=O)NCNS(=O)(=O)CS(C)(=O)=O,CC(=O)NC[NH] + CS(=O)(=O)C[S](=O)=O,342.9
chloro,CC(=O)NCNS(=O)(=O)CCl,CC(=O)NC[NH] + O=[S](=O)CCl,334.1
hydroxy,CC(=O)NCNS(=O)(=O)CO,CC(=O)NC[NH] + O=[S](=O)CO,325.1
methoxycarbonyl,COC(=O)CS(=O)(=O)NCNC(C)=O,COC(=O)C[S](=O)=O + CC(=O)NC[NH],335.1
isopropyl,CC(=O)NCNS(=O)(=O)CC(C)C,CC(=O)NC[NH] + CC(C)C[S](=O)=O,321.1
ethyl,CCCS(=O)(=O)NCNC(C)=O,CCC[S](=O)=O + CC(=O)NC[NH],324.7
carbamoyl,CC(=O)NCNS(=O)(=O)CC(N)=O,CC(=O)NC[NH] + NC(=O)C[S](=O)=O,337.0
amino,CC(=O)NCNS(=O)(=O)CN,CC(=O)NC[NH] + NC[S](=O)=O,317.3
methoxy,COCS(=O)(=O)NCNC(C)=O,COC[S](=O)=O + CC(=O)NC[NH],319.2
vinyl,C=CCS(=O)(=O)NCNC(C)=O,C=CC[S](=O)=O + CC(=O)NC[NH],327.0

substituent,molecule,product,bond dissociation enthalpy (kJ/mol)
nitro,C=C(C)C(C[N+](=O)[O-])OC(C)=O,C=C(C)[C](C[N+](=O)[O-])OC(C)=O + [H],361.6
methoxycarbonyl,C=C(C)C(CC(=O)OC)OC(C)=O,C=C(C)[C](CC(=O)OC)OC(C)=O + [H],365.3
H,C=C(C)C(C)OC(C)=O,C=C(C)[C](C)OC(C)=O + [H],361.8
dihydroxyboryl,C=C(C)C(CB(O)O)OC(C)=O,C=C(C)[C](CB(O)O)OC(C)=O + [H],350.8
carboxy,C=C(C)C(CC(=O)O)OC(C)=O,C=C(C)[C](CC(=O)O)OC(C)=O + [H],366.7
isopropyl,C=C(C)C(CC(C)C)OC(C)=O,C=C(C)[C](CC(C)C)OC(C)=O + [H],361.6

**Proton affinity**

substituent,molecule,product,proton affinity (kJ/mol)
hydroxymethyl,NC(Cl)C(=O)OCCO,[NH3+]C(Cl)C(=O)OCCO,869.4
cyclopropyl,NC(Cl)C(=O)OCC1CC1,[NH3+]C(Cl)C(=O)OCC1CC1,867.5
methylthio,CSCOC(=O)C(N)Cl,CSCOC(=O)C([NH3+])Cl,862.9
acetamido,CC(=O)NCOC(=O)C(N)Cl,CC(=O)NCOC(=O)C([NH3+])Cl,896.3
nitro,NC(Cl)C(=O)OC[N+](=O)[O-],[NH3+]C(Cl)C(=O)OC[N+](=O)[O-],834.0
ethyl,CCCOC(=O)C(N)Cl,CCCOC(=O)C([NH3+])Cl,863.8
tert-butyl,CC(C)(C)COC(=O)C(N)Cl,CC(C)(C)COC(=O)C([NH3+])Cl,866.2
amino,NCOC(=O)C(N)Cl,NCOC(=O)C([NH3+])Cl,868.5
carboxy,NC(Cl)C(=O)OCC(=O)O,[NH3+]C(Cl)C(=O)OCC(=O)O,871.9
phenyl,NC(Cl)C(=O)OCc1ccccc1,[NH3+]C(Cl)C(=O)OCc1ccccc1,868.5
fluoro,NC(Cl)C(=O)OCF,[NH3+]C(Cl)C(=O)OCF,840.3
acetyl,CC(=O)COC(=O)C(N)Cl,CC(=O)COC(=O)C([NH3+])Cl,882.4